**Computed conformers (isolated molecules, atoms numbered as in the SMILES, hydrogens last, ±0.4 kJ/mol)**

**CC(C)CC(=O)[C@@H](O)B(O)O**

conformer	shape	energy above the lowest (kJ/mol)
1	C1-C2-C4-C5 -172°; C2-C4-C5-O6 36°; C4-C5-C7-O8 177°; C5-C7-O8-H22 -3°; C5-C7-B9-O10 61°; hydrogen bond O8-H···O6 1.96 Å; hydrogen bond O11-H···O8 2.10 Å	0.0
2	C1-C2-C4-C5 -172°; C2-C4-C5-O6 46°; C4-C5-C7-O8 176°; C5-C7-O8-H22 -3°; C5-C7-B9-O10 62°; hydrogen bond O8-H···O6 1.96 Å; hydrogen bond O11-H···O8 2.10 Å	0.1
3	C1-C2-C4-C5 -64°; C2-C4-C5-O6 -51°; C4-C5-C7-O8 -44°; C5-C7-O8-H22 -67°; C5-C7-B9-O10 -130°; hydrogen bond O10-H···O8 2.11 Å	28.3
4	C1-C2-C4-C5 -62°; C2-C4-C5-O6 -61°; C4-C5-C7-O8 4°; C5-C7-O8-H22 71°; C5-C7-B9-O10 30°; hydrogen bond O10-H···O6 1.95 Å	29.1

**CC(C)CC(=O)[C@@H](O)[C@@H]1CO1**

conformer	shape	energy above the lowest (kJ/mol)
1	C1-C2-C4-C5 -179°; C2-C4-C5-O6 119°; C4-C5-C7-O8 179°; C5-C7-O8-H22 1°; C5-C7-C9-C10 148°; hydrogen bond O8-H···O6 1.96 Å	0.0
2	C1-C2-C4-C5 -169°; C2-C4-C5-O6 16°; C4-C5-C7-O8 -179°; C5-C7-O8-H22 -1°; C5-C7-C9-C10 146°; hydrogen bond O8-H···O6 1.97 Å	0.1
3	C1-C2-C4-C5 64°; C2-C4-C5-O6 49°; C4-C5-C7-O8 179°; C5-C7-O8-H22 0°; C5-C7-C9-C10 149°; hydrogen bond O8-H···O6 1.97 Å	1.4

**CC(C)CC(=O)[C@@H](O)P(C)C**

conformer	shape	energy above the lowest (kJ/mol)
1	C1-C2-C4-C5 171°; C2-C4-C5-O6 -31°; C4-C5-C7-O8 164°; C5-C7-O8-H22 11°; C5-C7-P9-C10 -175°; hydrogen bond O8-H···O6 1.99 Å	0.0
2	C1-C2-C4-C5 63°; C2-C4-C5-O6 57°; C4-C5-C7-O8 170°; C5-C7-O8-H22 7°; C5-C7-P9-C10 -72°; hydrogen bond O8-H···O6 1.98 Å	1.2
3	C1-C2-C4-C5 173°; C2-C4-C5-O6 95°; C4-C5-C7-O8 165°; C5-C7-O8-H22 10°; C5-C7-P9-C10 -73°; hydrogen bond O8-H···O6 1.98 Å	3.5
4	C1-C2-C4-C5 -68°; C2-C4-C5-O6 74°; C4-C5-C7-O8 168°; C5-C7-O8-H22 9°; C5-C7-P9-C10 -172°; hydrogen bond O8-H···O6 1.97 Å	5.8
5	C1-C2-C4-C5 -66°; C2-C4-C5-O6 8°; C4-C5-C7-O8 174°; C5-C7-O8-H22 5°; C5-C7-P9-C10 -68°; hydrogen bond O8-H···O6 1.94 Å	7.6

**CC(C)CC(=O)[C@@H](O)S**

conformer	shape	energy above the lowest (kJ/mol)
1	C1-C2-C4-C5 -66°; C2-C4-C5-O6 -26°; C4-C5-C7-O8 158°; C5-C7-O8-H20 21°; C5-C7-S9-H21 -55°; hydrogen bond O8-H···O6 2.04 Å	0.0
2	C1-C2-C4-C5 -65°; C2-C4-C5-O6 95°; C4-C5-C7-O8 157°; C5-C7-O8-H20 22°; C5-C7-S9-H21 -53°; hydrogen bond O8-H···O6 2.05 Å	3.4
3	C1-C2-C4-C5 58°; C2-C4-C5-O6 77°; C4-C5-C7-O8 159°; C5-C7-O8-H20 22°; C5-C7-S9-H21 -54°; hydrogen bond O8-H···O6 2.04 Å	5.2
4	C1-C2-C4-C5 -66°; C2-C4-C5-O6 -26°; C4-C5-C7-O8 160°; C5-C7-O8-H20 25°; C5-C7-S9-H21 168°; hydrogen bond O8-H···O6 2.07 Å	5.2
5	C1-C2-C4-C5 -170°; C2-C4-C5-O6 22°; C4-C5-C7-O8 173°; C5-C7-O8-H20 17°; C5-C7-S9-H21 176°; hydrogen bond O8-H···O6 2.02 Å	6.0

**CC(C)CC(=O)[C@@H](O)[N+](=O)[O-]**

conformer	shape	energy above the lowest (kJ/mol)
1	C1-C2-C4-C5 168°; C2-C4-C5-O6 -20°; C4-C5-C7-O8 165°; C5-C7-O8-H22 22°; C5-C7-N9-O10 -89°; hydrogen bond O8-H···O6 2.04 Å	0.0
2	C1-C2-C4-C5 -177°; C2-C4-C5-O6 122°; C4-C5-C7-O8 173°; C5-C7-O8-H22 18°; C5-C7-N9-O10 -91°; hydrogen bond O8-H···O6 2.00 Å	1.4
3	C1-C2-C4-C5 -168°; C2-C4-C5-O6 14°; C4-C5-C7-O8 175°; C5-C7-O8-H22 18°; C5-C7-N9-O10 88°; hydrogen bond O8-H···O6 2.01 Å	1.7
4	C1-C2-C4-C5 175°; C2-C4-C5-O6 102°; C4-C5-C7-O8 167°; C5-C7-O8-H22 21°; C5-C7-N9-O10 -91°; hydrogen bond O8-H···O6 2.03 Å	2.5
5	C1-C2-C4-C5 -57°; C2-C4-C5-O6 -34°; C4-C5-C7-O8 166°; C5-C7-O8-H22 22°; C5-C7-N9-O10 -88°; hydrogen bond O8-H···O6 2.03 Å	6.5

**CC(C)CC(=O)[C@@H](O)c1ccc(C#N)cc1**

conformer	shape	energy above the lowest (kJ/mol)
1	C1-C2-C4-C5 -66°; C2-C4-C5-O6 -43°; C4-C5-C7-O8 171°; C5-C7-O8-H27 3°; C5-C7-C9-C10 98°; hydrogen bond O8-H···O6 1.96 Å	0.0
2	C1-C2-C4-C5 -170°; C2-C4-C5-O6 24°; C4-C5-C7-O8 -177°; C5-C7-O8-H27 -5°; C5-C7-C9-C10 96°; hydrogen bond O8-H···O6 1.95 Å	1.5
3	C1-C2-C4-C5 -174°; C2-C4-C5-O6 53°; C4-C5-C7-O8 177°; C5-C7-O8-H27 -2°; C5-C7-C9-C10 -78°; hydrogen bond O8-H···O6 1.96 Å	2.8
4	C1-C2-C4-C5 -57°; C2-C4-C5-O6 113°; C4-C5-C7-O8 177°; C5-C7-O8-H27 -1°; C5-C7-C9-C10 95°; hydrogen bond O8-H···O6 1.94 Å	3.2
5	C1-C2-C4-C5 -57°; C2-C4-C5-O6 118°; C4-C5-C7-O8 179°; C5-C7-O8-H27 -2°; C5-C7-C9-C10 102°; hydrogen bond O8-H···O6 1.94 Å	3.3